**Calculated enthalpies of isomers (gas phase, 298.15 K, from a machine-learned potential, ±0.3 kcal/mol)**

**C13H16N4O3**

isomer,ΔH relative to the lowest isomer listed (kcal/mol)
C#CO/N=C\[C@@H]1C[C@H]2CCC[C@@]2(OCc2nnno2)C1,0.7
C#CO/N=C/[C@@H]1C[C@H]2CCC[C@]2(OCc2nnno2)C1,7.6
C#CO/N=C/[C@@H]1C[C@@H]2CCC[C@]2(OCc2nnno2)C1,0.0
C#CO/N=C\[C@@H]1C[C@@H]2CCC[C@@]2(OCc2nnno2)C1,7.4

**C13H22F3N3O2S**

isomer,ΔH relative to the lowest isomer listed (kcal/mol)
ON[C@@H]1[C@@H](OC(F)(F)F)CC[C@@H]2CNC[C@@H]3NCSCC[C@@]231,4.1
ON[C@@H]1[C@@H](OC(F)(F)F)CC[C@@H]2CNC[C@H]3NCSCC[C@]213,0.2
ON[C@@H]1[C@@H](OC(F)(F)F)CC[C@H]2CNC[C@@H]3NCSCC[C@]231,0.0
ON[C@@H]1[C@@H](OC(F)(F)F)CC[C@H]2CNC[C@@H]3NCSCC[C@@]231,2.8

**C7H7NO3**

isomer,ΔH relative to the lowest isomer listed (kcal/mol)
C#C/C=N\OC(=O)CC(C)=O,0.5
C#C/C=N/OC(=O)CC(C)=O,0.0

**C7H9NO3**

isomer,ΔH relative to the lowest isomer listed (kcal/mol)
CC(=O)/C=C(/C1CC1)[N+](=O)[O-],0.9
CC(=O)/C=C(\C1CC1)[N+](=O)[O-],0.0

**C8H10O3**

isomer,ΔH relative to the lowest isomer listed (kcal/mol)
C#CC[C@@H](O)C(=O)C[C@@H]1CO1,0.0
C#CC[C@@H](O)C(=O)C[C@H]1CO1,0.2

**C4H10O3SSi**

isomer,ΔH relative to the lowest isomer listed (kcal/mol)
C[S@@](=O)CO[SiH2][C@@H]1CO1,73.3
CC(=O)[SiH2]CS(C)(=O)=O,53.2
CSCO[SiH2]CC(=O)O,7.2
CS[SiH2]OCOC(C)=O,0.0
CS(=O)(=O)[C@@H](C=O)C[SiH3],62.4